# Calculated isomers of C7H8N2O3 (gas phase, 298.15 K, ±0.5 kcal/mol)

isomer	relative enthalpy (kcal/mol)
C#CN1CC[C@H]([N+](=O)[O-])CC1=O	123.2
C[C@H](O[N+](=O)[O-])c1ccncc1	114.6
O=[N+]([O-])COCc1ccncc1	101.8
COc1ccnc(CC(=O)O)n1	13.5
CC(=O)Nc1ccc(C(N)=O)o1	12.9
C=C[C@H]1C(=O)NC(=O)[C@@H]1C(N)=O	0.0